**Electron affinities of radicals, calculated (isolated molecules, 298.15 K, machine-learned potential, ±3 kJ/mol)**

| radical | anion | electron affinity (kJ/mol) |
| --- | --- | --- |
| COC(=O)[CH]C(=O)c1cccc(C(=O)OC)c1 | COC(=O)[CH-]C(=O)c1cccc(C(=O)OC)c1 | 294.7 |